Bond lengths and angles of C=C(C)C(=C)/C=C\C(=O)OC (calculated, isolated molecules, atoms numbered as in the SMILES, hydrogens last)

bond	length (Å)
C1=C2	1.341
C2-C3	1.500
C2-C4	1.472
C4=C5	1.341
C4-C6	1.479
C6=C7	1.337
C7-C8	1.481
C8=O9	1.204
C8-O10	1.349
O10-C11	1.430

angle	value (degrees)
C1-C2-C3	121.0
C1-C2-C4	120.8
C3-C2-C4	118.1
C2-C4-C5	122.6
C2-C4-C6	117.8
C5-C4-C6	119.5
C4-C6-C7	127.2
C6-C7-C8	124.9
C7-C8-O9	127.1
C7-C8-O10	109.6
O9-C8-O10	123.2
C8-O10-C11	114.2